Calculated geometry and vibrations (gas phase, Å, at the energy minimum):

**O=C(O)[C@@H]1C[C@H](Cl)C(=O)O1, C5H5ClO4**

Frequencies (harmonic, cm-1): 52, 78, 80, 190, 225, 299, 356, 440, 499, 542, 608, 651, 694, 718, 761, 797, 847, 895, 989, 1012, 1049, 1108, 1168, 1196, 1213, 1250, 1266, 1322, 1350, 1372, 1425, 1488, 1817, 1870, 3079, 3110, 3163, 3165, 3763
Zero-point energy: 2.846 eV
Entropy at 298.15 K (vibrations below 60 cm^-1 counted as 60): 396.7 J/(mol K)
Rotational constants (GHz): 1.627, 1.044, 0.874

15
O=C(O)[C@@H]1C[C@H](Cl)C(=O)O1 C5H5ClO4
O 2.415 0.594 -0.679
C 1.500 -0.176 -0.802
O 1.628 -1.500 -0.892
C 0.064 0.309 -0.917
C -0.345 1.192 0.266
C -0.971 0.182 1.204
Cl 0.252 -0.596 2.246
C -1.510 -0.884 0.254
O -2.345 -1.704 0.468
O -0.882 -0.758 -0.946
H 2.573 -1.690 -0.818
H -0.008 0.838 -1.865
H 0.493 1.734 0.691
H -1.109 1.896 -0.059
H -1.754 0.562 1.849

**O=C(O)[C@@H]1C[C@H](F)C(=O)O1, C5H5FO4**

Frequencies (harmonic, cm-1): 42, 76, 82, 227, 259, 311, 379, 445, 503, 558, 613, 704, 715, 746, 784, 839, 905, 920, 1001, 1040, 1082, 1111, 1173, 1201, 1231, 1275, 1326, 1349, 1366, 1381, 1425, 1481, 1818, 1873, 3087, 3121, 3147, 3161, 3763
Zero-point energy: 2.884 eV
Entropy at 298.15 K (vibrations below 60 cm^-1 counted as 60): 388.6 J/(mol K)
Rotational constants (GHz): 2.265, 1.121, 1.025

15
O=C(O)[C@@H]1C[C@H](F)C(=O)O1 C5H5FO4
O 0.495 -1.051 -2.331
C 0.541 -0.087 -1.614
O 0.263 1.159 -1.998
C 0.946 -0.205 -0.155
C -0.031 -1.092 0.626
C -1.026 -0.078 1.129
F -1.971 0.180 0.148
C -0.179 1.189 1.278
O -0.414 2.158 1.928
O 0.944 1.051 0.523
H 0.007 1.110 -2.928
H 1.962 -0.590 -0.137
H 0.486 -1.547 1.470
H -0.481 -1.866 0.013
H -1.543 -0.330 2.048

**O=C(O)[C@@H]1C[C@H](O)C(=O)O1, C5H6O5**

Frequencies (harmonic, cm-1): 38, 78, 109, 191, 250, 304, 353, 378, 412, 501, 592, 600, 641, 660, 744, 767, 828, 890, 1002, 1025, 1088, 1096, 1161, 1167, 1190, 1223, 1277, 1285, 1325, 1350, 1398, 1422, 1438, 1502, 1853, 1863, 2991, 3074, 3082, 3159, 3772, 3773
Zero-point energy: 3.214 eV
Entropy at 298.15 K (vibrations below 60 cm^-1 counted as 60): 394.8 J/(mol K)
Rotational constants (GHz): 2.760, 0.892, 0.749

16
O=C(O)[C@@H]1C[C@H](O)C(=O)O1 C5H6O5
O -0.194 -1.122 -2.557
C 0.513 -1.242 -1.600
O 1.215 -2.354 -1.307
C 0.720 -0.216 -0.513
C -0.146 -0.503 0.721
C -0.346 0.901 1.254
O -1.516 1.069 1.998
C -0.365 1.721 -0.024
O -0.896 2.780 -0.176
O 0.307 1.065 -0.995
H 1.016 -2.999 -1.999
H 1.779 -0.174 -0.257
H -1.113 -0.906 0.420
H 0.336 -1.186 1.413
H 0.537 1.217 1.824
H -1.849 1.951 1.799

**O=C1O[C@@H](C(F)(F)F)C[C@@H]1C(F)(F)F, C6H4F6O2**

Frequencies (harmonic, cm-1): 51, 54, 75, 83, 138, 173, 239, 264, 300, 326, 378, 425, 490, 518, 536, 563, 581, 603, 651, 696, 730, 797, 819, 839, 932, 999, 1009, 1066, 1126, 1150, 1176, 1193, 1215, 1235, 1242, 1295, 1311, 1319, 1326, 1364, 1414, 1440, 1506, 1881, 3094, 3105, 3125, 3160
Zero-point energy: 2.976 eV
Entropy at 298.15 K (vibrations below 60 cm^-1 counted as 60): 458.3 J/(mol K)
Rotational constants (GHz): 1.380, 0.425, 0.378

18
O=C1O[C@@H](C(F)(F)F)C[C@@H]1C(F)(F)F C6H4F6O2
O 2.300 -1.330 0.501
C 1.212 -0.886 0.329
O 0.083 -1.533 0.744
C -1.084 -0.777 0.455
C -1.587 -0.151 1.744
F -0.695 0.711 2.245
F -2.717 0.522 1.510
F -1.835 -1.067 2.671
C -0.683 0.268 -0.587
C 0.813 0.424 -0.344
C 1.601 0.678 -1.606
F 1.112 1.753 -2.240
F 1.515 -0.353 -2.453
F 2.884 0.904 -1.359
H -1.854 -1.459 0.104
H -1.238 1.195 -0.482
H -0.861 -0.134 -1.582
H 1.036 1.235 0.349

**O=C1O[C@@H](C(F)(F)F)C[C@H]1C(F)(F)F, C6H4F6O2**

Frequencies (harmonic, cm-1): 38, 52, 68, 93, 146, 184, 221, 259, 293, 321, 370, 423, 475, 523, 527, 564, 572, 628, 647, 702, 709, 752, 828, 860, 940, 984, 1028, 1101, 1128, 1154, 1179, 1200, 1217, 1237, 1239, 1299, 1313, 1324, 1331, 1364, 1420, 1450, 1508, 1881, 3077, 3082, 3093, 3165
Zero-point energy: 2.974 eV
Entropy at 298.15 K (vibrations below 60 cm^-1 counted as 60): 458.8 J/(mol K)
Rotational constants (GHz): 1.364, 0.412, 0.363

18
O=C1O[C@@H](C(F)(F)F)C[C@H]1C(F)(F)F C6H4F6O2
O 1.577 1.686 1.515
C 1.094 0.857 0.816
O 1.137 -0.473 1.111
C 0.495 -1.242 0.101
C -0.294 -2.344 0.778
F 0.500 -3.164 1.459
F -1.206 -1.861 1.616
F -0.928 -3.061 -0.157
C -0.380 -0.275 -0.693
C 0.377 1.033 -0.520
C -0.507 2.258 -0.549
F -1.209 2.285 -1.690
F 0.196 3.381 -0.481
F -1.384 2.252 0.457
H 1.253 -1.721 -0.519
H -1.363 -0.200 -0.231
H -0.498 -0.579 -1.727
H 1.140 1.167 -1.288

**O=C1O[C@@H](C(F)(F)F)C[C@@H]1[N+](=O)[O-], C5H4F3NO4**

Frequencies (harmonic, cm-1): 43, 55, 69, 82, 157, 189, 253, 279, 343, 373, 462, 506, 534, 539, 587, 644, 691, 719, 767, 809, 831, 867, 966, 1010, 1028, 1070, 1121, 1171, 1182, 1222, 1244, 1286, 1314, 1315, 1342, 1372, 1398, 1438, 1497, 1630, 1886, 3102, 3130, 3150, 3168
Zero-point energy: 2.904 eV
Entropy at 298.15 K (vibrations below 60 cm^-1 counted as 60): 442.1 J/(mol K)
Rotational constants (GHz): 1.670, 0.510, 0.465

17
O=C1O[C@@H](C(F)(F)F)C[C@@H]1[N+](=O)[O-] C5H4F3NO4
O 1.187 -0.669 -2.369
C 0.649 -0.264 -1.393
O -0.234 0.771 -1.396
C -0.736 1.029 -0.091
C -2.155 0.491 -0.008
F -2.937 1.018 -0.938
F -2.676 0.773 1.189
F -2.172 -0.840 -0.158
C 0.211 0.332 0.890
C 0.801 -0.775 0.041
N 2.253 -1.017 0.304
O 2.609 -2.176 0.403
O 2.971 -0.033 0.384
H -0.783 2.105 0.049
H -0.300 -0.027 1.778
H 1.003 1.019 1.175
H 0.308 -1.737 0.140